**Tautomeric equilibria (computed, gas phase, 298.15 K, ±0.4 to 1 kcal/mol)**

| tautomer A | tautomer B | ΔH (A to B) (kcal/mol) | ΔG (A to B) (kcal/mol) | B at equilibrium (%) |
| --- | --- | --- | --- | --- |
| C#CCOC(O)=C(O)S | C#CCOC(=O)C(O)S | -26.6 | -26.2 | >99 |
| C#CCOC(O)C(O)=S | C#CCOC(=O)C(O)S | -10.9 | -11.7 | >99 |
| C#CCOC(O)C(=O)S | C#CCOC(=O)C(O)S | -6.4 | -6.7 | >99 |
| O=C(N=c1[nH]cco1)NC1Cc2nnc(Sc3ccn[nH]3)nc2C1 | O=C(Nc1ncco1)NC1Cc2nnc(Sc3cc[nH]n3)nc2C1 | -3.8 | -3.9 | >99 |
| OC(=Nc1ncco1)NC1Cc2nnc(Sc3cc[nH]n3)nc2C1 | O=C(Nc1ncco1)NC1Cc2nnc(Sc3cc[nH]n3)nc2C1 | -6.5 | -6.8 | >99 |
| OC(=NC1Cc2nnc(Sc3cc[nH]n3)nc2C1)Nc1ncco1 | O=C(Nc1ncco1)NC1Cc2nnc(Sc3cc[nH]n3)nc2C1 | -15.5 | -15.4 | >99 |
| OC(=NC1Cc2nnc(Sc3cc[nH]n3)nc2C1)N=c1[nH]cco1 | O=C(Nc1ncco1)NC1Cc2nnc(Sc3cc[nH]n3)nc2C1 | -17.4 | -18.0 | >99 |